Electron affinities of radicals, calculated (gas phase, 298.15 K, from a machine-learned potential, ±0.02 eV)

| radical | anion | electron affinity (eV) |
| --- | --- | --- |
| [CH2]S(=O)(=O)c1ncccc1Br | [CH2-]S(=O)(=O)c1ncccc1Br | 2.488 |